Calculated conformers of C[C@@H]1CC[C@@H]2CCCC[C@]2(NN)C[C@H](/N=N/c2ccccn2)C1 (gas phase, atoms numbered as in the SMILES, hydrogens last, ±0.1 kcal/mol)

conformer	shape	relative energy (kcal/mol)
1	C9-C10-N11-N12 73°; C10-N11-N12-H42 -83°; C13-C14-N15-N16 117°; N15-N16-C17-C18 20°; C4 on C5 equatorial; N11 on C10 equatorial; C13 on C10 axial	0.00
2	C9-C10-N11-N12 60°; C10-N11-N12-H42 87°; C13-C14-N15-N16 123°; N15-N16-C17-C18 151°; C4 on C5 equatorial; N11 on C10 equatorial; C13 on C10 axial	0.26
3	C9-C10-N11-N12 -54°; C10-N11-N12-H42 92°; C13-C14-N15-N16 122°; N15-N16-C17-C18 -28°	1.20
4	C9-C10-N11-N12 -57°; C10-N11-N12-H42 101°; C13-C14-N15-N16 118°; N15-N16-C17-C18 -30°	1.25
5	C9-C10-N11-N12 -66°; C10-N11-N12-H42 -43°; C13-C14-N15-N16 94°; N15-N16-C17-C18 -27°	1.35